## Computed isomers (isolated molecules, 298.15 K, machine-learned potential, ±0.3 kcal/mol)

### C13H17N3O2

isomer,relative enthalpy (kcal/mol)
Cc1ccn(CN(C#N)[C@H]2CC[C@H](C(=O)O)C2)c1,0.0
Cc1ccn(CN(C#N)[C@H]2CC[C@@H](C(=O)O)C2)c1,1.1

### C6H8N2O

isomer,relative enthalpy (kcal/mol)
CC(=O)N/C=C\CC#N,0.0
CC(=O)N/C=C/CC#N,0.9

### C17H26N2O4

isomer,relative enthalpy (kcal/mol)
O=C(c1onc2c1CCC2)N(CCCO)[C@@H]1CC[C@@H](CO)CC1,0.0
O=C(c1onc2c1CCC2)N(CCCO)[C@@H]1CC[C@H](CO)CC1,3.2

### C9H9FN8O

isomer,relative enthalpy (kcal/mol)
CNc1c(F)ccnc1/N=N/c1nnc(/C=N/O)[nH]1,5.5
CNc1c(F)ccnc1/N=N\c1nnc(/C=N\O)[nH]1,12.1
CNc1c(F)ccnc1/N=N\c1nnc(/C=N/O)[nH]1,12.9
CNc1c(F)ccnc1/N=N/c1nnc(/C=N\O)[nH]1,0.0